## Enthalpies of homolysis of CC(=O)NC1CC(S)CCC1=O (calculated, isolated molecules, 298.15 K, machine-learned potential, ±2 kJ/mol)

bond,radicals formed,enthalpy of homolysis (kJ/mol)
N-H,CC(=O)[N]C1CC(S)CCC1=O + [H],458.4
C-H,CC(=O)NC1[CH]C(S)CCC1=O + [H],414.4
C-N,C[C]=O + [NH]C1CC(S)CCC1=O,413.0
C-H,[CH2]C(=O)NC1CC(S)CCC1=O + [H],411.5
C-H,CC(=O)NC1CC(S)[CH]CC1=O + [H],411.3
C-H,CC(=O)NC1CC(S)C[CH]C1=O + [H],390.0
C-H,CC(=O)NC1C[C](S)CCC1=O + [H],387.1
C-N,CC([NH])=O + O=C1[CH]CC(S)CC1,377.9
C-C,[CH3] + O=[C]NC1CC(S)CCC1=O,373.7
S-H,CC(=O)NC1CC([S])CCC1=O + [H],367.5
C-H,CC(=O)N[C]1CC(S)CCC1=O + [H],341.0
C-S,CC(=O)NC1C[CH]CCC1=O + [SH],310.0